**Calculated reaction enthalpies from bond strengths (isolated molecules, 298.15 K, bond dissociation enthalpies in kcal/mol, machine-learned potential, ±0.6 kcal/mol)**

C=CC1CC1CC(C)=O + hydrogen bromide (Br) → CC(=O)CBr + vinylcyclopropane (C=CC1CC1)
Broken: C-C in C=CC1CC1CC(C)=O 92.3, Br-H in hydrogen bromide (Br) 87.2
Formed: C-Br in CC(=O)CBr 62.5, C-H in vinylcyclopropane (C=CC1CC1) 107.3
ΔH = 179.5 - 169.8 = 9.7 kcal/mol

CC(=O)Nc1cccc2ccc(F)cc12 + hydrogen ([H][H]) → Nc1cccc2ccc(F)cc12 + acetaldehyde (CC=O)
Broken: N-C in CC(=O)Nc1cccc2ccc(F)cc12 77.6, H-H in hydrogen ([H][H]) 104.1
Formed: N-H in Nc1cccc2ccc(F)cc12 86.7, C-H in acetaldehyde (CC=O) 89.1
ΔH = 181.7 - 175.8 = 5.9 kcal/mol